## Vibrations, computed (gas phase, harmonic)

### CC(=O)/C(=N\O)NCc1ccon1, C7H9N3O3

Harmonic vibrations (cm^-1): 32, 40, 41, 68, 169, 190, 232, 258, 264, 319, 327, 357, 376, 426, 486, 557, 596, 612, 631, 655, 676, 729, 771, 804, 891, 905, 935, 960, 978, 1006, 1051, 1058, 1073, 1098, 1155, 1205, 1273, 1299, 1325, 1384, 1403, 1424, 1463, 1464, 1478, 1478, 1487, 1551, 1607, 1666, 1746, 3062, 3081, 3137, 3141, 3171, 3272, 3299, 3598, 3851
Zero-point energy: 105.2 kcal/mol
Entropy at 298.15 K (vibrations below 60 cm^-1 counted as 60): 465.7 J/(mol K)
Rotational constants (GHz): 1.572, 0.436, 0.399

### CC(=O)O/C(C)=C\c1ccccc1, C11H12O2

Harmonic vibrations (cm^-1): 23, 43, 54, 93, 105, 151, 187, 195, 259, 308, 340, 404, 411, 478, 496, 541, 598, 625, 652, 673, 706, 758, 834, 851, 858, 884, 936, 957, 990, 1005, 1017, 1026, 1046, 1054, 1070, 1074, 1103, 1172, 1185, 1203, 1243, 1255, 1321, 1354, 1367, 1409, 1418, 1480, 1481, 1483, 1487, 1501, 1533, 1624, 1651, 1739, 1816, 3042, 3064, 3112, 3139, 3145, 3172, 3175, 3182, 3183, 3194, 3206, 3220
Zero-point energy: 127.8 kcal/mol
Entropy at 298.15 K (vibrations below 60 cm^-1 counted as 60): 470.2 J/(mol K)
Rotational constants (GHz): 1.375, 0.515, 0.429

### NCCS(=O)(=O)NCBr, C3H9BrN2O2S

Harmonic vibrations (cm^-1): 56, 77, 109, 161, 228, 230, 266, 286, 344, 355, 448, 474, 519, 551, 556, 670, 772, 779, 847, 908, 958, 972, 1021, 1095, 1137, 1163, 1194, 1241, 1272, 1286, 1315, 1359, 1404, 1436, 1452, 1477, 1508, 1515, 1658, 3017, 3072, 3108, 3135, 3139, 3224, 3447, 3496, 3590
Zero-point energy: 89.1 kcal/mol
Entropy at 298.15 K (vibrations below 60 cm^-1 counted as 60): 424.1 J/(mol K)
Rotational constants (GHz): 1.477, 0.665, 0.541

### N[C@@H]1OC[C@@H](Cc2nsnc2C(=O)[C@@H](O)C(F)F)S1, C9H11F2N3O3S2

Harmonic vibrations (cm^-1): 26, 33, 43, 60, 74, 78, 88, 118, 151, 169, 177, 225, 257, 288, 310, 321, 332, 357, 383, 389, 403, 419, 475, 500, 520, 553, 566, 599, 645, 674, 708, 756, 761, 775, 792, 802, 847, 858, 896, 914, 918, 928, 972, 998, 1004, 1080, 1116, 1120, 1122, 1148, 1170, 1184, 1188, 1217, 1240, 1260, 1291, 1314, 1331, 1339, 1347, 1372, 1380, 1396, 1413, 1420, 1434, 1463, 1491, 1510, 1514, 1649, 1752, 3022, 3066, 3090, 3093, 3102, 3108, 3122, 3144, 3514, 3616, 3750
Zero-point energy: 135.9 kcal/mol
Entropy at 298.15 K (vibrations below 60 cm^-1 counted as 60): 580.6 J/(mol K)
Rotational constants (GHz): 0.365, 0.310, 0.205

### N[C@@H]1OC[C@H](Cc2nsnc2C(=O)[C@H](O)C(F)F)S1, C9H11F2N3O3S2

Harmonic vibrations (cm^-1): 28, 42, 51, 62, 75, 100, 104, 134, 172, 182, 188, 214, 252, 289, 300, 320, 330, 380, 386, 395, 414, 420, 499, 513, 532, 537, 567, 589, 614, 670, 684, 735, 750, 774, 799, 820, 831, 855, 862, 905, 916, 968, 981, 1003, 1054, 1100, 1109, 1122, 1148, 1154, 1169, 1194, 1226, 1233, 1268, 1272, 1279, 1316, 1318, 1325, 1352, 1371, 1382, 1400, 1411, 1427, 1452, 1456, 1489, 1510, 1518, 1666, 1739, 3023, 3057, 3065, 3081, 3092, 3111, 3116, 3134, 3496, 3595, 3772
Zero-point energy: 136.2 kcal/mol
Entropy at 298.15 K (vibrations below 60 cm^-1 counted as 60): 574.2 J/(mol K)
Rotational constants (GHz): 0.407, 0.277, 0.188

### CCOB(OC)c1ccc2nc(C)ncc2n1, C11H14BN3O2

Harmonic vibrations (cm^-1): 20, 50, 71, 88, 95, 103, 110, 129, 167, 186, 196, 222, 255, 284, 310, 333, 410, 415, 430, 476, 493, 524, 546, 546, 619, 649, 662, 733, 768, 808, 820, 823, 874, 904, 921, 962, 975, 1015, 1032, 1041, 1069, 1072, 1127, 1134, 1156, 1190, 1198, 1205, 1218, 1263, 1303, 1324, 1346, 1364, 1383, 1386, 1403, 1413, 1418, 1449, 1469, 1479, 1487, 1493, 1502, 1507, 1508, 1512, 1524, 1534, 1593, 1629, 1649, 3044, 3048, 3054, 3067, 3116, 3122, 3123, 3126, 3142, 3149, 3163, 3168, 3199, 3215
Zero-point energy: 156.0 kcal/mol
Entropy at 298.15 K (vibrations below 60 cm^-1 counted as 60): 542.5 J/(mol K)
Rotational constants (GHz): 1.019, 0.253, 0.206